# Conformers (calculated, gas phase, atoms numbered as in the SMILES, hydrogens last, ±0.4 kJ/mol)

## CC(C)CNS(=O)(=O)CCc1ccccc1

conformer	shape	energy above the lowest (kJ/mol)
1	C1-C2-C4-N5 64°; C2-C4-N5-S6 -170°; C4-N5-S6-O7 -179°; N5-S6-C9-C10 -73°; S6-C9-C10-C11 64°	0.00
2	C1-C2-C4-N5 -173°; C2-C4-N5-S6 -164°; C4-N5-S6-O7 15°; N5-S6-C9-C10 77°; S6-C9-C10-C11 -63°	10.10
3	C1-C2-C4-N5 -177°; C2-C4-N5-S6 82°; C4-N5-S6-O7 -15°; N5-S6-C9-C10 -178°; S6-C9-C10-C11 -178°	11.08
4	C1-C2-C4-N5 63°; C2-C4-N5-S6 -164°; C4-N5-S6-O7 -19°; N5-S6-C9-C10 -177°; S6-C9-C10-C11 -179°	13.00
5	C1-C2-C4-N5 -176°; C2-C4-N5-S6 160°; C4-N5-S6-O7 -52°; N5-S6-C9-C10 62°; S6-C9-C10-C11 178°	13.04

## CCCC(=O)N(CC)Nc1cc(F)cnc1CO

conformer	shape	energy above the lowest (kJ/mol)
1	C1-C2-C3-C4 -71°; C2-C3-C4-O5 -10°; C3-C4-N6-C7 18°; C4-N6-C7-C8 88°; C4-N6-N9-C10 76°; hydrogen bond N9-H···O18 1.93 Å; hydrogen bond O18-H···O5 2.09 Å	0.00
2	C1-C2-C3-C4 -176°; C2-C3-C4-O5 102°; C3-C4-N6-C7 -173°; C4-N6-C7-C8 87°; C4-N6-N9-C10 125°; hydrogen bond N9-H···O18 2.02 Å	4.38
3	C1-C2-C3-C4 -73°; C2-C3-C4-O5 -7°; C3-C4-N6-C7 -179°; C4-N6-C7-C8 92°; C4-N6-N9-C10 112°; hydrogen bond O18-H···N15 1.98 Å	4.51
4	C1-C2-C3-C4 65°; C2-C3-C4-O5 68°; C3-C4-N6-C7 174°; C4-N6-C7-C8 -85°; C4-N6-N9-C10 -123°; hydrogen bond O18-H···N15 1.98 Å	4.70
5	C1-C2-C3-C4 177°; C2-C3-C4-O5 -89°; C3-C4-N6-C7 -173°; C4-N6-C7-C8 87°; C4-N6-N9-C10 120°; hydrogen bond O18-H···N15 1.98 Å	4.74

## CC(=O)NC[C@@H](CO)C(C)C

conformer	shape	energy above the lowest (kJ/mol)
1	C1-C2-N4-C5 -180°; C2-N4-C5-C6 94°; N4-C5-C6-C7 -68°; C5-C6-C7-O8 -52°; C6-C7-O8-H21 82°; hydrogen bond O8-H···O3 1.89 Å	0.00
2	C1-C2-N4-C5 177°; C2-N4-C5-C6 -123°; N4-C5-C6-C7 -74°; C5-C6-C7-O8 67°; C6-C7-O8-H21 179°; hydrogen bond N4-H···O8 2.16 Å	10.13
3	C1-C2-N4-C5 179°; C2-N4-C5-C6 -101°; N4-C5-C6-C7 89°; C5-C6-C7-O8 -60°; C6-C7-O8-H21 72°; hydrogen bond O8-H···O3 1.87 Å	13.63
4	C1-C2-N4-C5 178°; C2-N4-C5-C6 -74°; N4-C5-C6-C7 132°; C5-C6-C7-O8 -70°; C6-C7-O8-H21 17°; hydrogen bond O8-H···O3 1.92 Å	13.78
5	C1-C2-N4-C5 -179°; C2-N4-C5-C6 123°; N4-C5-C6-C7 78°; C5-C6-C7-O8 -57°; C6-C7-O8-H21 178°; hydrogen bond N4-H···O8 2.15 Å	15.57

## CC(=O)N[C@@H]1CCS[C@H]2[C@@H](C)C[C@]12F

conformer	shape	energy above the lowest (kJ/mol)
1	C1-C2-N4-C5 176°; C2-N4-C5-C6 -154°; N4 on C5 axial; C10 on C9 equatorial; C12 on C13 equatorial; F14 on C13 axial	0.00
2	C1-C2-N4-C5 176°; C2-N4-C5-C6 -87°; N4 on C5 axial; C10 on C9 equatorial; C12 on C13 equatorial; F14 on C13 axial	5.33
3	C1-C2-N4-C5 178°; C2-N4-C5-C6 -161°	7.78
4	C1-C2-N4-C5 10°; C2-N4-C5-C6 -153°; N4 on C5 axial; C10 on C9 equatorial; C12 on C13 equatorial; F14 on C13 axial	9.14
5	C1-C2-N4-C5 -180°; C2-N4-C5-C6 62°	12.33

## CC(=O)N[C@@H]1CCS[C@H]2[C@H](C)C[C@@]12F

conformer	shape	energy above the lowest (kJ/mol)
1	C1-C2-N4-C5 -174°; C2-N4-C5-C6 -125°; N4 on C5 equatorial; C10 on C9 axial; C12 on C13 equatorial; F14 on C13 axial	0.00
2	C1-C2-N4-C5 -179°; C2-N4-C5-C6 -134°	7.00
3	C1-C2-N4-C5 -176°; C2-N4-C5-C6 -134°	7.09
4	C1-C2-N4-C5 -171°; C2-N4-C5-C6 -116°	16.53
5	C1-C2-N4-C5 178°; C2-N4-C5-C6 -81°	19.79

## COc1ccc(/C=C/c2ccncc2)cc1

conformer	shape	energy above the lowest (kJ/mol)
1	C1-O2-C3-C4 179°; C5-C6-C7-C8 4°; C7-C8-C9-C10 5°	0.00
2	C1-O2-C3-C4 0°; C5-C6-C7-C8 -11°; C7-C8-C9-C10 174°	0.97